Calculated bond lengths and angles (isolated molecules, atoms numbered as in the SMILES, hydrogens last)

CO[C@@H](Br)CCBr

bond	length (Å)
C1-O2	1.420
O2-C3	1.368
C3-Br4	1.996
C3-C5	1.509
C5-C6	1.515
C6-Br7	1.951
C1-H8	1.092
C1-H9	1.084
C1-H10	1.090
C3-H11	1.090
C5-H12	1.092
C5-H13	1.088
C6-H14	1.084
C6-H15	1.084

angle	value (degrees)
C1-O2-C3	114.0
O2-C3-Br4	111.4
O2-C3-C5	109.4
Br4-C3-C5	108.0
C3-C5-C6	112.3
C5-C6-Br7	111.7

CO[C@@H](Br)CC[C@@H]1CO1

bond	length (Å)
C1-O2	1.419
O2-C3	1.368
C3-Br4	2.009
C3-C5	1.511
C5-C6	1.524
C6-C7	1.500
C7-C8	1.461
C8-O9	1.431
O9-C7	1.435
C1-H10	1.085
C1-H11	1.092
C1-H12	1.090
C3-H13	1.089
C5-H14	1.089
C5-H15	1.094
C6-H16	1.090
C6-H17	1.092
C7-H18	1.086
C8-H19	1.083
C8-H20	1.082

angle	value (degrees)
C1-O2-C3	114.1
O2-C3-Br4	110.6
O2-C3-C5	108.9
Br4-C3-C5	108.7
C3-C5-C6	114.3
C5-C6-C7	112.7
C6-C7-C8	122.0
C6-C7-O9	116.4
C8-C7-O9	59.2
C7-C8-O9	59.5
C8-O9-C7	61.3